# Effects of one substituent, calculated (gas phase, 298.15 K, from a machine-learned potential, ±0.5 kcal/mol)

## Bond dissociation enthalpy

| substituent | molecule | product | bond dissociation enthalpy (kcal/mol) |
| --- | --- | --- | --- |
| methylthio | CSC(O)CC(=O)CN(C)C | CSC(O)[CH]C(=O)CN(C)C + [H] | 92.2 |
| aminomethyl | CN(C)CC(=O)CC(O)CN | CN(C)CC(=O)[CH]C(O)CN + [H] | 92.7 |
| H | CN(C)CC(=O)CCO | CN(C)CC(=O)[CH]CO + [H] | 92.6 |
| methyl | CC(O)CC(=O)CN(C)C | CC(O)[CH]C(=O)CN(C)C + [H] | 93.3 |
| hydroxy | CN(C)CC(=O)CC(O)O | CN(C)CC(=O)[CH]C(O)O + [H] | 95.2 |
| 4-chlorophenyl | CN(C)CC(=O)CC(O)c1ccc(Cl)cc1 | CN(C)CC(=O)[CH]C(O)c1ccc(Cl)cc1 + [H] | 94.3 |
| trifluoromethoxy | CN(C)CC(=O)CC(O)OC(F)(F)F | CN(C)CC(=O)[CH]C(O)OC(F)(F)F + [H] | 94.7 |

| substituent | molecule | product | bond dissociation enthalpy (kcal/mol) |
| --- | --- | --- | --- |
| amino | NC(NC(=O)c1ccccc1)C(=O)O | NC(NC(=O)c1[c]cccc1)C(=O)O + [H] | 111.4 |
| hydroxy | O=C(NC(O)C(=O)O)c1ccccc1 | O=C(NC(O)C(=O)O)c1[c]cccc1 + [H] | 111.4 |
| bromo | O=C(NC(Br)C(=O)O)c1ccccc1 | O=C(NC(Br)C(=O)O)c1[c]cccc1 + [H] | 111.0 |
| methoxycarbonyl | COC(=O)C(NC(=O)c1ccccc1)C(=O)O | COC(=O)C(NC(=O)c1[c]cccc1)C(=O)O + [H] | 111.6 |
| isopropyl | CC(C)C(NC(=O)c1ccccc1)C(=O)O | CC(C)C(NC(=O)c1[c]cccc1)C(=O)O + [H] | 110.8 |
| mercapto | O=C(NC(S)C(=O)O)c1ccccc1 | O=C(NC(S)C(=O)O)c1[c]cccc1 + [H] | 113.2 |
| methylthio | CSC(NC(=O)c1ccccc1)C(=O)O | CSC(NC(=O)c1[c]cccc1)C(=O)O + [H] | 111.2 |
| acetamido | CC(=O)NC(NC(=O)c1ccccc1)C(=O)O | CC(=O)NC(NC(=O)c1[c]cccc1)C(=O)O + [H] | 111.3 |
| trifluoromethyl | O=C(NC(C(=O)O)C(F)(F)F)c1ccccc1 | O=C(NC(C(=O)O)C(F)(F)F)c1[c]cccc1 + [H] | 111.4 |
| fluoro | O=C(NC(F)C(=O)O)c1ccccc1 | O=C(NC(F)C(=O)O)c1[c]cccc1 + [H] | 111.1 |
| cyclopropyl | O=C(NC(C(=O)O)C1CC1)c1ccccc1 | O=C(NC(C(=O)O)C1CC1)c1[c]cccc1 + [H] | 111.3 |
| tert-butyl | CC(C)(C)C(NC(=O)c1ccccc1)C(=O)O | CC(C)(C)C(NC(=O)c1[c]cccc1)C(=O)O + [H] | 111.0 |

## Diels-Alder reaction with 1,3-butadiene with C=CC=C

| substituent | molecule | product | reaction enthalpy (kcal/mol) |
| --- | --- | --- | --- |
| H | C=CCOC(=O)CF | O=C(CF)OCC1CC=CCC1 | -41.1 |
| cyclopropyl | C=CC(OC(=O)CF)C1CC1 | O=C(CF)OC(C1CC=CCC1)C1CC1 | -41.2 |
| carboxy | C=CC(OC(=O)CF)C(=O)O | O=C(CF)OC(C(=O)O)C1CC=CCC1 | -42.0 |
| fluoro | C=CC(F)OC(=O)CF | O=C(CF)OC(F)C1CC=CCC1 | -42.3 |
| 4-pyridyl | C=CC(OC(=O)CF)c1ccncc1 | O=C(CF)OC(c1ccncc1)C1CC=CCC1 | -42.1 |
| 4-cyanophenyl | C=CC(OC(=O)CF)c1ccc(C#N)cc1 | N#Cc1ccc(C(OC(=O)CF)C2CC=CCC2)cc1 | -41.9 |
| 4-methoxyphenyl | C=CC(OC(=O)CF)c1ccc(OC)cc1 | COc1ccc(C(OC(=O)CF)C2CC=CCC2)cc1 | -41.6 |